**Conformers, computed (isolated molecules, atoms numbered as in the SMILES, hydrogens last, from a machine-learned potential, ±0.1 kcal/mol)**

**CSC[C@H](N)c1ccc([N+](=O)[O-])cc1**

conformer: shape | energy above the lowest (kcal/mol)
1: C1-S2-C3-C4 -91°; S2-C3-C4-N5 -177°; C3-C4-N5-H21 179°; C3-C4-C6-C7 -101°; C8-C9-N10-O11 178° | 0.00
2: C1-S2-C3-C4 99°; S2-C3-C4-N5 -57°; C3-C4-N5-H21 63°; C3-C4-C6-C7 -96°; C8-C9-N10-O11 179° | 0.02
3: C1-S2-C3-C4 166°; S2-C3-C4-N5 -68°; C3-C4-N5-H21 53°; C3-C4-C6-C7 85°; C8-C9-N10-O11 178° | 0.13
4: C1-S2-C3-C4 93°; S2-C3-C4-N5 63°; C3-C4-N5-H21 -176°; C3-C4-C6-C7 -77°; C8-C9-N10-O11 0° | 0.20
5: C1-S2-C3-C4 75°; S2-C3-C4-N5 -175°; C3-C4-N5-H21 61°; C3-C4-C6-C7 -100°; C8-C9-N10-O11 179° | 0.96

**C[Si](C)(C)[C@H](N)CB(O)O**

1: C1-Si2-C5-N6 74°; Si2-C5-N6-H21 50°; Si2-C5-C7-B8 73°; C5-C7-B8-O9 -152°; C7-B8-O9-H25 -177°; hydrogen bond O10-H···N6 1.88 Å | 0.00
2: C1-Si2-C5-N6 177°; Si2-C5-N6-H21 167°; Si2-C5-C7-B8 62°; C5-C7-B8-O9 54°; C7-B8-O9-H25 -180°; hydrogen bond N6-H···O9 2.29 Å | 5.71
3: C1-Si2-C5-N6 32°; Si2-C5-N6-H21 171°; Si2-C5-C7-B8 64°; C5-C7-B8-O9 14°; C7-B8-O9-H25 179° | 6.00
4: C1-Si2-C5-N6 -176°; Si2-C5-N6-H21 -60°; Si2-C5-C7-B8 176°; C5-C7-B8-O9 -119°; C7-B8-O9-H25 179° | 8.43

**C[Si](C)(C)[C@H](N)CC(=O)O**

1: C1-Si2-C5-N6 179°; Si2-C5-N6-H21 39°; Si2-C5-C7-C8 62°; C5-C7-C8-O9 -135°; C7-C8-O10-H25 -9°; hydrogen bond O10-H···N6 1.80 Å | 0.00
2: C1-Si2-C5-N6 -171°; Si2-C5-N6-H21 54°; Si2-C5-C7-C8 -175°; C5-C7-C8-O9 2°; C7-C8-O10-H25 180° | 0.28
3: C1-Si2-C5-N6 52°; Si2-C5-N6-H21 167°; Si2-C5-C7-C8 62°; C5-C7-C8-O9 64°; C7-C8-O10-H25 179° | 1.64
4: C1-Si2-C5-N6 174°; Si2-C5-N6-H21 169°; Si2-C5-C7-C8 56°; C5-C7-C8-O9 -105°; C7-C8-O10-H25 -178° | 1.83

**C[Si](C)(C)[C@H](N)CCN**

1: C1-Si2-C5-N6 173°; Si2-C5-N6-H20 169°; Si2-C5-C7-C8 175°; C5-C7-C8-N9 52°; C7-C8-N9-H26 61° | 0.00
2: C1-Si2-C5-N6 -70°; Si2-C5-N6-H20 164°; Si2-C5-C7-C8 55°; C5-C7-C8-N9 62°; C7-C8-N9-H26 66°; hydrogen bond N6-H···N9 2.30 Å | 0.56
3: C1-Si2-C5-N6 -64°; Si2-C5-N6-H20 -70°; Si2-C5-C7-C8 -175°; C5-C7-C8-N9 64°; C7-C8-N9-H26 58° | 0.62
4: C1-Si2-C5-N6 56°; Si2-C5-N6-H20 172°; Si2-C5-C7-C8 -172°; C5-C7-C8-N9 -179°; C7-C8-N9-H26 -56° | 0.76
5: C1-Si2-C5-N6 68°; Si2-C5-N6-H20 174°; Si2-C5-C7-C8 -176°; C5-C7-C8-N9 176°; C7-C8-N9-H26 -66° | 0.87

**C[Si](C)(C)[C@H](N)CCO**

1: C1-Si2-C5-N6 63°; Si2-C5-N6-H20 -55°; Si2-C5-C7-C8 -172°; C5-C7-C8-O9 -69°; C7-C8-O9-H26 46°; hydrogen bond O9-H···N6 1.98 Å | 0.00
2: C1-Si2-C5-N6 -74°; Si2-C5-N6-H20 49°; Si2-C5-C7-C8 57°; C5-C7-C8-O9 60°; C7-C8-O9-H26 -34°; hydrogen bond O9-H···N6 1.96 Å | 0.32
3: C1-Si2-C5-N6 -171°; Si2-C5-N6-H20 58°; Si2-C5-C7-C8 -169°; C5-C7-C8-O9 -63°; C7-C8-O9-H26 -57°; hydrogen bond N6-H···O9 2.22 Å | 1.94
4: C1-Si2-C5-N6 -61°; Si2-C5-N6-H20 -178°; Si2-C5-C7-C8 -160°; C5-C7-C8-O9 -62°; C7-C8-O9-H26 178°; hydrogen bond N6-H···O9 2.21 Å | 2.70
5: C1-Si2-C5-N6 -175°; Si2-C5-N6-H20 -51°; Si2-C5-C7-C8 -167°; C5-C7-C8-O9 68°; C7-C8-O9-H26 -169° | 2.98

**C[Si](C)(C)[C@H](N)COC(F)(F)F**

1: C1-Si2-C5-N6 45°; Si2-C5-N6-H23 -69°; Si2-C5-C7-O8 59°; C5-C7-O8-C9 -179°; C7-O8-C9-F10 -179° | 0.00
2: C1-Si2-C5-N6 69°; Si2-C5-N6-H23 179°; Si2-C5-C7-O8 -175°; C5-C7-O8-C9 -173°; C7-O8-C9-F10 -178° | 0.04
3: C1-Si2-C5-N6 -172°; Si2-C5-N6-H23 180°; Si2-C5-C7-O8 -176°; C5-C7-O8-C9 -179°; C7-O8-C9-F10 59° | 0.06
4: C1-Si2-C5-N6 -171°; Si2-C5-N6-H23 62°; Si2-C5-C7-O8 -179°; C5-C7-O8-C9 104°; C7-O8-C9-F10 -177° | 0.87
5: C1-Si2-C5-N6 -159°; Si2-C5-N6-H23 52°; Si2-C5-C7-O8 -61°; C5-C7-O8-C9 173°; C7-O8-C9-F10 -62° | 1.63